Geometry (computed, gas phase, Å, at the energy minimum):

CO[C@]1(C(=O)Nc2ccncn2)CCS[C@H]([C@@H](O)n2ccnc2)C1, C15H19N5O3S:

43
CO[C@]1(C(=O)Nc2ccncn2)CCS[C@H]([C@@H](O)n2ccnc2)C1 C15H19N5O3S
C 0.004 -3.396 -1.520
O -0.020 -2.637 -0.319
C 0.856 -1.516 -0.291
C 0.339 -0.435 -1.261
O 1.080 0.330 -1.851
N -1.023 -0.394 -1.326
C -1.827 0.532 -1.979
C -1.349 1.630 -2.691
C -2.316 2.449 -3.249
N -3.629 2.227 -3.135
C -3.958 1.142 -2.438
N -3.131 0.279 -1.853
C 2.297 -1.921 -0.611
C 3.366 -0.870 -0.323
S 3.349 -0.305 1.394
C 1.612 0.215 1.412
C 1.320 0.870 2.762
O 2.096 2.025 2.953
N -0.063 1.256 2.838
C -0.729 2.102 1.979
C -2.047 2.008 2.326
N -2.215 1.122 3.367
C -1.008 0.691 3.640
C 0.706 -0.973 1.134
H 0.920 -3.980 -1.605
H -0.100 -2.758 -2.402
H -0.845 -4.070 -1.469
H -1.527 -1.111 -0.823
H -0.296 1.823 -2.795
H -2.025 3.325 -3.814
H -5.014 0.934 -2.331
H 2.503 -2.816 -0.020
H 2.373 -2.186 -1.667
H 3.254 -0.013 -0.979
H 4.353 -1.303 -0.476
H 1.486 0.984 0.645
H 1.485 0.145 3.567
H 2.963 1.869 2.560
H -0.210 2.698 1.250
H -2.883 2.533 1.897
H -0.748 -0.023 4.403
H 0.940 -1.788 1.822
H -0.339 -0.694 1.281

Rotational constants (GHz): 0.280, 0.186, 0.140

CO[C@]1(C(=O)Nc2ccncn2)CCS[C@@H]([C@H](O)n2ccnc2)C1, C15H19N5O3S:

43
CO[C@]1(C(=O)Nc2ccncn2)CCS[C@@H]([C@H](O)n2ccnc2)C1 C15H19N5O3S
C 1.359 0.448 -1.450
O 1.653 -0.299 -0.275
C 0.565 -0.464 0.627
C 0.223 0.869 1.317
O -0.884 1.107 1.754
N 1.304 1.698 1.436
C 1.372 2.942 2.048
C 0.299 3.569 2.680
C 0.571 4.808 3.233
N 1.773 5.392 3.185
C 2.713 4.694 2.555
N 2.582 3.501 1.980
C 1.077 -1.404 1.720
C 1.420 -2.781 1.182
S 0.002 -3.640 0.468
C -0.479 -2.358 -0.722
C -1.768 -2.812 -1.399
O -1.512 -4.034 -2.031
N -2.227 -1.825 -2.356
C -1.576 -1.438 -3.506
C -2.311 -0.399 -4.007
N -3.388 -0.127 -3.194
C -3.301 -0.997 -2.217
C -0.691 -1.008 -0.046
H 2.313 0.649 -1.928
H 0.871 1.396 -1.212
H 0.723 -0.111 -2.137
H 2.165 1.386 1.011
H -0.674 3.111 2.727
H -0.210 5.359 3.739
H 3.696 5.141 2.500
H 1.970 -0.957 2.163
H 0.312 -1.480 2.494
H 2.209 -2.711 0.434
H 1.771 -3.426 1.985
H 0.298 -2.292 -1.488
H -2.558 -2.901 -0.646
H -2.332 -4.359 -2.410
H -0.703 -1.953 -3.863
H -2.135 0.160 -4.910
H -3.974 -1.077 -1.380
H -1.051 -0.281 -0.777
H -1.465 -1.094 0.717

Rotational constants (GHz): 0.397, 0.120, 0.103